**Bond strengths, calculated (isolated molecules, 298.15 K, machine-learned potential, ±2 kJ/mol)**

O=C(Nc1ccncc1)C(C(=O)C1CCCC1)c1ccccc1

bond  radicals formed                                                bond dissociation enthalpy (kJ/mol)
C-N   O=[C]C(C(=O)C1CCCC1)c1ccccc1 + [NH]c1ccncc1                    381.2
C-N   [NH]C(=O)C(C(=O)C1CCCC1)c1ccccc1 + [c]1ccncc1                  476.9
C-C   O=[C]Nc1ccncc1 + O=C([CH]c1ccccc1)C1CCCC1                      306.3
C-C   O=C([CH]c1ccccc1)Nc1ccncc1 + O=[C]C1CCCC1                      304.7
C-C   O=[C]C(C(=O)Nc1ccncc1)c1ccccc1 + [CH]1CCCC1                    356.1
C-C   O=C([CH]C(=O)C1CCCC1)Nc1ccncc1 + phenyl radical, [c]1ccccc1    388.5
N-H   O=C([N]c1ccncc1)C(C(=O)C1CCCC1)c1ccccc1 + hydrogen atom, [H]   435.1
C-H   O=C(Nc1[c]cncc1)C(C(=O)C1CCCC1)c1ccccc1 + hydrogen atom, [H]   476.7
C-H   O=C(Nc1c[c]ncc1)C(C(=O)C1CCCC1)c1ccccc1 + hydrogen atom, [H]   449.9
C-H   O=C(Nc1ccncc1)[C](C(=O)C1CCCC1)c1ccccc1 + hydrogen atom, [H]   365.8
C-H   O=C(Nc1ccncc1)C(C(=O)[C]1CCCC1)c1ccccc1 + hydrogen atom, [H]   357.4
C-H   O=C(Nc1ccncc1)C(C(=O)C1[CH]CCC1)c1ccccc1 + hydrogen atom, [H]  403.8
C-H   O=C(Nc1ccncc1)C(C(=O)C1C[CH]CC1)c1ccccc1 + hydrogen atom, [H]  406.0
C-H   O=C(Nc1ccncc1)C(C(=O)C1CCCC1)c1[c]cccc1 + hydrogen atom, [H]   473.9
C-H   O=C(Nc1ccncc1)C(C(=O)C1CCCC1)c1c[c]ccc1 + hydrogen atom, [H]   472.5
C-H   O=C(Nc1ccncc1)C(C(=O)C1CCCC1)c1cc[c]cc1 + hydrogen atom, [H]   473.6

C=CCNCC=C

bond  radicals formed                     bond dissociation enthalpy (kJ/mol)
C-C   vinyl radical, [CH]=C + [CH2]NCC=C  389.1
C-N   allyl radical, [CH2]C=C + C=CC[NH]  286.7
C-H   [CH]=CCNCC=C + hydrogen atom, [H]   465.2
C-H   C=[C]CNCC=C + hydrogen atom, [H]    452.8
C-H   C=C[CH]NCC=C + hydrogen atom, [H]   322.5
N-H   C=CC[N]CC=C + hydrogen atom, [H]    399.5

CC(C)(C)c1nccn1C(F)F

bond  radicals formed                                bond dissociation enthalpy (kJ/mol)
C-C   methyl radical, [CH3] + C[C](C)c1nccn1C(F)F    317.4
C-C   tert-butyl radical, C[C](C)C + FC(F)n1[c]ncc1  435.8
C-N   CC(C)(C)C1=NC=C[N]1 + F[CH]F                   339.4
C-F   CC(C)(C)c1nccn1[CH]F + fluorine atom, [F]      495.6
C-H   [CH2]C(C)(C)c1nccn1C(F)F + hydrogen atom, [H]  419.1
C-H   CC(C)(C)c1n[c]cn1C(F)F + hydrogen atom, [H]    492.5
C-H   CC(C)(C)c1nc[c]n1C(F)F + hydrogen atom, [H]    505.4
C-H   CC(C)(C)c1nccn1[C](F)F + hydrogen atom, [H]    428.5

COc1ccc(CC(O)C(O)C2CC2)cc1

bond  radicals formed                                      bond dissociation enthalpy (kJ/mol)
C-O   methyl radical, [CH3] + [O]c1ccc(CC(O)C(O)C2CC2)cc1  265.9
C-O   methoxy radical, C[O] + OC(Cc1cc[c]cc1)C(O)C1CC1     425.1
C-C   COc1cc[c]cc1 + [CH2]C(O)C(O)C1CC1                    440.0
C-C   [CH2]c1ccc(OC)cc1 + O[CH]C(O)C1CC1                   314.9
C-O   COc1ccc(C[CH]C(O)C2CC2)cc1 + hydroxyl radical, [OH]  411.8
C-C   COc1ccc(C[CH]O)cc1 + O[CH]C1CC1                      353.2
C-O   COc1ccc(CC(O)[CH]C2CC2)cc1 + hydroxyl radical, [OH]  401.6
C-C   COc1ccc(CC(O)[CH]O)cc1 + [CH]1CC1                    401.7
C-H   [CH2]Oc1ccc(CC(O)C(O)C2CC2)cc1 + hydrogen atom, [H]  407.6
C-H   COc1[c]cc(CC(O)C(O)C2CC2)cc1 + hydrogen atom, [H]    469.8
C-H   COc1c[c]c(CC(O)C(O)C2CC2)cc1 + hydrogen atom, [H]    471.4
C-H   COc1ccc([CH]C(O)C(O)C2CC2)cc1 + hydrogen atom, [H]   385.6
C-H   COc1ccc(C[C](O)C(O)C2CC2)cc1 + hydrogen atom, [H]    399.6
O-H   COc1ccc(CC([O])C(O)C2CC2)cc1 + hydrogen atom, [H]    447.2
C-H   COc1ccc(CC(O)[C](O)C2CC2)cc1 + hydrogen atom, [H]    386.7
O-H   COc1ccc(CC(O)C([O])C2CC2)cc1 + hydrogen atom, [H]    446.9
C-H   COc1ccc(CC(O)C(O)[C]2CC2)cc1 + hydrogen atom, [H]    448.5
C-H   COc1ccc(CC(O)C(O)C2[CH]C2)cc1 + hydrogen atom, [H]   456.5

NCCCCCCCO

bond  radicals formed                        bond dissociation enthalpy (kJ/mol)
C-N   amino radical, [NH2] + [CH2]CCCCCCO    357.1
C-C   [CH2]N + [CH2]CCCCCO                   341.3
C-C   [CH2]CN + [CH2]CCCCO                   371.6
C-C   [CH2]CCN + [CH2]CCCO                   370.7
C-C   [CH2]CCCN + [CH2]CCO                   371.4
C-C   [CH2]CCCCN + [CH2]CO                   372.1
C-C   [CH2]CCCCCN + [CH2]O                   361.3
C-O   [CH2]CCCCCCN + hydroxyl radical, [OH]  392.4
N-H   [NH]CCCCCCCO + hydrogen atom, [H]      417.7
C-H   N[CH]CCCCCCO + hydrogen atom, [H]      388.2
C-H   NC[CH]CCCCCO + hydrogen atom, [H]      416.3
C-H   NCC[CH]CCCCO + hydrogen atom, [H]      412.8
C-H   NCCC[CH]CCCO + hydrogen atom, [H]      410.1
C-H   NCCCC[CH]CCO + hydrogen atom, [H]      410.8
C-H   NCCCCC[CH]CO + hydrogen atom, [H]      415.4
C-H   NCCCCCC[CH]O + hydrogen atom, [H]      398.7
O-H   NCCCCCCC[O] + hydrogen atom, [H]       436.6

CSC1CC(C)CCC1NC(C)=O

bond  radicals formed                                  bond dissociation enthalpy (kJ/mol)
C-S   methyl radical, [CH3] + CC(=O)NC1CCC(C)CC1[S]    305.1
C-S   C[S] + CC(=O)NC1[CH]CC(C)CC1                     308.3
C-C   CSC1C[CH]CCC1NC(C)=O + methyl radical, [CH3]     374.0
C-N   CSC1[CH]CCC(C)C1 + CC([NH])=O                    403.2
C-N   CSC1CC(C)CCC1[NH] + acetyl radical, C[C]=O       411.0
C-C   CSC1CC(C)CCC1N[C]=O + methyl radical, [CH3]      370.8
C-H   [CH2]SC1CC(C)CCC1NC(C)=O + hydrogen atom, [H]    394.0
C-H   CS[C]1CC(C)CCC1NC(C)=O + hydrogen atom, [H]      391.6
C-H   CSC1[CH]C(C)CCC1NC(C)=O + hydrogen atom, [H]     412.0
C-H   CSC1C[C](C)CCC1NC(C)=O + hydrogen atom, [H]      409.2
C-H   [CH2]C1CCC(NC(C)=O)C(SC)C1 + hydrogen atom, [H]  427.2
C-H   CSC1CC(C)[CH]CC1NC(C)=O + hydrogen atom, [H]     416.2
C-H   CSC1CC(C)C[CH]C1NC(C)=O + hydrogen atom, [H]     420.2
C-H   CSC1CC(C)CC[C]1NC(C)=O + hydrogen atom, [H]      398.5
N-H   CSC1CC(C)CCC1[N]C(C)=O + hydrogen atom, [H]      445.0
C-H   [CH2]C(=O)NC1CCC(C)CC1SC + hydrogen atom, [H]    412.9